**Electron affinities of radicals (calculated, gas phase, 298.15 K, ±1.9 kJ/mol)**

radical	anion	electron affinity (kJ/mol)
C=CC([CH]C#N)=NC	C=CC([CH-]C#N)=NC	244